Dissociation curves (calculated, isolated molecules, molecules kept rigid in the shapes that they have in contact, zero with the same shapes far apart, from a machine-learned potential, ±0.1 kcal/mol):

ethyl acetate, CCOC(C)=O and ethanol, CCO, O···H

distance (Å): interaction energy (kcal/mol)
- 1.53: -2.6
- 1.73: -6.3
- 1.93: -7.1
- 2.13: -6.7
- 2.33: -5.8
- 2.63: -4.5
- 2.93: -3.3
- 3.43: -2.0
- 3.93: -1.3
- 4.93: -0.6
- 5.93: -0.3
- 7.93: -0.1

pyridinium, c1cc[nH+]cc1 and urea, NC(N)=O, H···O

- 1.19: -14.7
- 1.39: -26.4
- 1.59: -28.8
- 1.79: -27.5
- 1.99: -25.0
- 2.29: -20.8
- 2.59: -17.2
- 3.09: -12.9
- 3.59: -10.1
- 4.59: -6.8
- 5.59: -4.9
- 7.59: -2.9